Computed bond dissociation enthalpies of C[Si](C)(C)C#CCCl (gas phase, 298.15 K, ±1.9 kJ/mol)

bond	radicals formed	bond dissociation enthalpy (kJ/mol)
C-Si	methyl radical ([CH3]) + C[Si](C)C#CCCl	385.7
C-Si	C[Si](C)C + [C]#CCCl	562.9
C-C	[C]#C[Si](C)(C)C + [CH2]Cl	494.3
C-Cl	[CH2]C#C[Si](C)(C)C + chlorine atom ([Cl])	288.3
C-H	[CH2][Si](C)(C)C#CCCl + hydrogen atom ([H])	425.9
C-H	C[Si](C)(C)C#C[CH]Cl + hydrogen atom ([H])	360.3